# Binding of pairs of molecules, computed (gas phase, best geometry found, against the relaxed molecules far apart, from a machine-learned potential, ±0.4 kJ/mol)

pair: binding energy (kJ/mol) | closest contact
N with O=C=O: 12.7 | N···C 2.92 Å